## Vibrations, calculated (isolated molecules, harmonic)

### Nc1ccc([C@@H]2C[C@@H]2/C=C/C(=O)O)cc1, C12H13NO2

Frequencies (harmonic, cm-1): 25, 31, 44, 100, 106, 144, 178, 203, 275, 288, 333, 353, 374, 398, 416, 469, 491, 541, 581, 613, 632, 645, 653, 705, 740, 759, 830, 835, 842, 848, 870, 875, 927, 947, 954, 973, 1007, 1014, 1033, 1069, 1079, 1096, 1131, 1142, 1144, 1188, 1197, 1215, 1253, 1270, 1305, 1314, 1321, 1353, 1367, 1402, 1433, 1464, 1496, 1563, 1630, 1658, 1676, 1702, 1796, 3144, 3146, 3162, 3168, 3169, 3175, 3184, 3188, 3198, 3238, 3566, 3667, 3779
Zero-point energy: 143.1 kcal/mol
Entropy at 298.15 K (vibrations below 60 cm^-1 counted as 60): 492.4 J/(mol K)
Rotational constants (GHz): 0.844, 0.340, 0.268

### Nc1ccc([C@@H]2C[C@H]2/C=C\C(=O)O)cc1, C12H13NO2

Frequencies (harmonic, cm-1): 24, 41, 45, 68, 128, 140, 183, 241, 264, 290, 313, 356, 391, 414, 418, 443, 531, 532, 557, 613, 645, 651, 711, 720, 736, 755, 825, 831, 834, 844, 847, 873, 923, 944, 960, 965, 970, 1010, 1033, 1063, 1088, 1115, 1121, 1146, 1148, 1181, 1200, 1207, 1244, 1282, 1304, 1314, 1330, 1344, 1359, 1418, 1471, 1480, 1503, 1564, 1633, 1658, 1677, 1687, 1790, 3134, 3140, 3156, 3165, 3166, 3181, 3184, 3211, 3226, 3236, 3563, 3664, 3777
Zero-point energy: 143.2 kcal/mol
Entropy at 298.15 K (vibrations below 60 cm^-1 counted as 60): 492.9 J/(mol K)
Rotational constants (GHz): 1.239, 0.253, 0.231

### Nc1ccc([C@@H]2C[C@@H]2/C=C/c2ccncc2)cc1, C16H16N2

Frequencies (harmonic, cm-1): 20, 23, 28, 69, 84, 119, 154, 190, 246, 275, 277, 295, 352, 367, 385, 398, 417, 435, 491, 528, 541, 594, 598, 633, 652, 678, 701, 747, 754, 811, 830, 831, 837, 845, 857, 870, 882, 892, 926, 955, 974, 977, 990, 1002, 1003, 1010, 1032, 1066, 1076, 1090, 1095, 1109, 1129, 1143, 1180, 1192, 1198, 1232, 1244, 1257, 1266, 1295, 1305, 1320, 1334, 1353, 1361, 1397, 1419, 1447, 1463, 1494, 1532, 1562, 1599, 1628, 1644, 1657, 1675, 1702, 3142, 3144, 3145, 3157, 3168, 3168, 3169, 3169, 3171, 3184, 3187, 3188, 3197, 3235, 3566, 3669
Zero-point energy: 176.8 kcal/mol
Entropy at 298.15 K (vibrations below 60 cm^-1 counted as 60): 526.4 J/(mol K)
Rotational constants (GHz): 0.617, 0.228, 0.179

### Nc1ccc([C@@H]2C[C@H]2/C=C/c2ccncc2)cc1, C16H16N2

Frequencies (harmonic, cm-1): 10, 17, 29, 57, 86, 104, 144, 192, 229, 267, 274, 284, 343, 366, 384, 388, 416, 448, 492, 500, 541, 556, 606, 634, 651, 678, 714, 742, 751, 808, 830, 838, 843, 848, 862, 879, 880, 917, 950, 956, 974, 974, 976, 987, 1002, 1008, 1034, 1067, 1090, 1094, 1105, 1108, 1119, 1143, 1181, 1196, 1207, 1234, 1247, 1253, 1266, 1283, 1304, 1320, 1334, 1352, 1355, 1375, 1434, 1448, 1463, 1498, 1532, 1563, 1600, 1629, 1644, 1658, 1675, 1702, 3134, 3138, 3142, 3146, 3165, 3167, 3168, 3169, 3172, 3183, 3187, 3189, 3200, 3234, 3566, 3667
Zero-point energy: 176.7 kcal/mol
Entropy at 298.15 K (vibrations below 60 cm^-1 counted as 60): 531.3 J/(mol K)
Rotational constants (GHz): 1.363, 0.127, 0.121

### Nc1ccc(/C=C/[C@@H]2C[C@@H]2B(O)O)cc1, C11H14BNO2

Frequencies (harmonic, cm-1): 22, 37, 61, 73, 110, 168, 184, 200, 238, 278, 290, 354, 367, 398, 415, 438, 472, 515, 550, 575, 589, 622, 636, 652, 694, 723, 734, 788, 818, 826, 835, 861, 874, 890, 924, 953, 970, 997, 1006, 1025, 1031, 1046, 1071, 1078, 1092, 1132, 1142, 1147, 1199, 1216, 1235, 1276, 1302, 1313, 1332, 1350, 1360, 1408, 1412, 1456, 1471, 1504, 1558, 1626, 1656, 1673, 1693, 3135, 3140, 3142, 3146, 3167, 3169, 3171, 3184, 3192, 3231, 3567, 3671, 3793, 3852
Zero-point energy: 149.4 kcal/mol
Entropy at 298.15 K (vibrations below 60 cm^-1 counted as 60): 500.1 J/(mol K)
Rotational constants (GHz): 1.463, 0.243, 0.224

### Nc1ccc(/C=C\[C@@H]2C[C@@H]2B(O)O)cc1, C11H14BNO2

Frequencies (harmonic, cm-1): 19, 37, 44, 76, 99, 154, 187, 213, 272, 283, 309, 327, 376, 390, 418, 460, 474, 502, 510, 555, 590, 626, 640, 673, 678, 727, 742, 746, 790, 831, 832, 842, 864, 889, 918, 959, 975, 978, 989, 1012, 1028, 1033, 1058, 1082, 1092, 1132, 1144, 1155, 1198, 1218, 1229, 1266, 1284, 1305, 1331, 1353, 1358, 1420, 1447, 1455, 1473, 1498, 1558, 1623, 1656, 1673, 1688, 3134, 3142, 3146, 3167, 3169, 3173, 3181, 3184, 3193, 3236, 3565, 3667, 3859, 3899
Zero-point energy: 149.4 kcal/mol
Entropy at 298.15 K (vibrations below 60 cm^-1 counted as 60): 500.2 J/(mol K)
Rotational constants (GHz): 1.316, 0.260, 0.243